Calculated reaction thermochemistry (gas phase, 298.15 K, from a machine-learned potential, ±3 kJ/mol)

reaction,reaction enthalpy (kJ/mol),ΔG (kJ/mol)
C#CC(N)C(=O)O + CC(C)(C)CO → C#CC(N)C(=O)OCC(C)(C)C + water (O),-24.5,-15.7
CCCSCC(=O)O + ammonia (N) → CCCSCC(N)=O + water (O),-12.6,-13.0